## Proton affinity by substituent, computed (gas phase, 298.15 K, ±0.5 kcal/mol)

| substituent | molecule | product | proton affinity (kcal/mol) |
| --- | --- | --- | --- |
| cyano | N#CC1CCN(N)C1 | N#CC1CC[NH+](N)C1 | 215.4 |
| bromo | NN1CCC(Br)C1 | N[NH+]1CCC(Br)C1 | 222.6 |
| ethynyl | C#CC1CCN(N)C1 | C#CC1CC[NH+](N)C1 | 224.7 |
| H | NN1CCCC1 | N[NH+]1CCCC1 | 224.8 |
| methylsulfonyl | CS(=O)(=O)C1CCN(N)C1 | CS(=O)(=O)C1CC[NH+](N)C1 | 225.9 |
| cyclopropyl | NN1CCC(C2CC2)C1 | N[NH+]1CCC(C2CC2)C1 | 226.9 |
| methylthio | CSC1CCN(N)C1 | CSC1CC[NH+](N)C1 | 227.3 |
| acetyl | CC(=O)C1CCN(N)C1 | CC(=O)C1CC[NH+](N)C1 | 230.6 |